**Reaction energies (computed, isolated molecules, 298.15 K, ±0.03 eV)**

reaction	heat of reaction (eV)
COC(=O)c1nc(Cl)cc(CN)n1 + O (water) -> CO (methanol) + NCc1cc(Cl)nc(C(=O)O)n1	0.129
COC(=O)c1nc(Cl)cc(CN)n1 + ClCl (chlorine) -> NCc1cc(Cl)nc(C(=O)OCCl)n1 + Cl (hydrogen chloride)	-1.207
COC(=O)c1nc(S)cc(Br)n1 + ClCl (chlorine) -> O=C(OCCl)c1nc(S)cc(Br)n1 + Cl (hydrogen chloride)	-1.197
COC(=O)c1nc(S)cc(Br)n1 + C (methane) -> COC=O (methyl formate) + Cc1nc(S)cc(Br)n1	-0.026
COc1cc(C#N)nc(C(F)(F)F)n1 + O[N+](=O)[O-] (nitric acid) -> COc1nc(C(F)(F)F)nc(C#N)c1[N+](=O)[O-] + O (water)	-0.688
COc1cc(C#N)nc(C(F)(F)F)n1 + O (water) -> COc1cc(C(N)=O)nc(C(F)(F)F)n1	-1.168